Bond strengths, calculated (gas phase, 298.15 K, machine-learned potential, ±2 kJ/mol)

Clc1ccc(C2C=CCC2)cc1

bond: radicals formed, bond dissociation enthalpy (kJ/mol)
C-Cl: chlorine atom ([Cl]) + [c]1ccc(C2C=CCC2)cc1, 407
C-C: Clc1cc[c]cc1 + [CH]1C=CCC1, 369
C-H: Clc1[c]cc(C2C=CCC2)cc1 + hydrogen atom ([H]), 477
C-H: Clc1c[c]c(C2C=CCC2)cc1 + hydrogen atom ([H]), 472
C-H: Clc1ccc([C]2C=CCC2)cc1 + hydrogen atom ([H]), 316
C-H: Clc1ccc(C2[C]=CCC2)cc1 + hydrogen atom ([H]), 478
C-H: Clc1ccc(C2C=[C]CC2)cc1 + hydrogen atom ([H]), 476
C-H: Clc1ccc(C2C=C[CH]C2)cc1 + hydrogen atom ([H]), 354
C-H: Clc1ccc(C2[CH]CC=C2)cc1 + hydrogen atom ([H]), 407

FC(F)(F)C1=CCCC1Oc1ccccc1

C-F: fluorine atom ([F]) + F[C](F)C1=CCCC1Oc1ccccc1, 488
C-C: F[C](F)F + [C]1=CCCC1Oc1ccccc1, 472
C-O: FC(F)(F)C1=CCC[CH]1 + phenoxy radical ([O]c1ccccc1), 224
C-O: [O]C1CCC=C1C(F)(F)F + phenyl radical ([c]1ccccc1), 431
C-H: FC(F)(F)C1=[C]CCC1Oc1ccccc1 + hydrogen atom ([H]), 483
C-H: FC(F)(F)C1=C[CH]CC1Oc1ccccc1 + hydrogen atom ([H]), 357
C-H: FC(F)(F)C1=CC[CH]C1Oc1ccccc1 + hydrogen atom ([H]), 414
C-H: FC(F)(F)C1=CCC[C]1Oc1ccccc1 + hydrogen atom ([H]), 359
C-H: FC(F)(F)C1=CCCC1Oc1[c]cccc1 + hydrogen atom ([H]), 469
C-H: FC(F)(F)C1=CCCC1Oc1c[c]ccc1 + hydrogen atom ([H]), 471
C-H: FC(F)(F)C1=CCCC1Oc1cc[c]cc1 + hydrogen atom ([H]), 476